Computed conformers (gas phase, atoms numbered as in the SMILES, hydrogens last, from a machine-learned potential, ±0.4 kJ/mol):

N#C[C@](O)(C[C@@H]1CO1)C(=O)O

conformer	shape	energy above the lowest (kJ/mol)
1	C2-C3-O4-H12 111°; C2-C3-C5-C6 -180°; C3-C5-C6-C7 141°; C2-C3-C9-O10 -119°; C3-C9-O11-H18 178°; hydrogen bond O4-H···O10 2.02 Å	0.00
2	C2-C3-O4-H12 -90°; C2-C3-C5-C6 58°; C3-C5-C6-C7 128°; C2-C3-C9-O10 61°; C3-C9-O11-H18 1°; hydrogen bond O4-H···O8 1.89 Å; hydrogen bond O11-H···O4 1.88 Å	0.19
3	C2-C3-O4-H12 104°; C2-C3-C5-C6 65°; C3-C5-C6-C7 -93°; C2-C3-C9-O10 -115°; C3-C9-O11-H18 -179°; hydrogen bond O4-H···O10 2.05 Å	4.52
4	C2-C3-O4-H12 102°; C2-C3-C5-C6 -174°; C3-C5-C6-C7 -92°; C2-C3-C9-O10 -113°; C3-C9-O11-H18 -178°; hydrogen bond O4-H···O10 2.07 Å	7.81
5	C2-C3-O4-H12 -85°; C2-C3-C5-C6 57°; C3-C5-C6-C7 129°; C2-C3-C9-O10 -135°; C3-C9-O11-H18 179°; hydrogen bond O4-H···O8 1.95 Å	11.62

N#C[C@](O)(C[C@H]1CO1)C(N)=O

conformer	shape	energy above the lowest (kJ/mol)
1	C2-C3-O4-H12 101°; C2-C3-C5-C6 -33°; C3-C5-C6-C7 -144°; C2-C3-C9-N10 75°; C3-C9-N10-H18 9°; hydrogen bond O4-H···O11 1.90 Å; hydrogen bond N10-H···O8 1.86 Å	0.00
2	C2-C3-O4-H12 -149°; C2-C3-C5-C6 -177°; C3-C5-C6-C7 -128°; C2-C3-C9-N10 -103°; C3-C9-N10-H18 -1°; hydrogen bond O4-H···O8 1.90 Å	4.08
3	C2-C3-O4-H12 125°; C2-C3-C5-C6 -178°; C3-C5-C6-C7 94°; C2-C3-C9-N10 48°; C3-C9-N10-H18 -18°; hydrogen bond O4-H···O11 1.95 Å	10.55
4	C2-C3-O4-H12 131°; C2-C3-C5-C6 64°; C3-C5-C6-C7 93°; C2-C3-C9-N10 45°; C3-C9-N10-H18 -17°; hydrogen bond O4-H···O11 1.95 Å	10.84

N#C[C@](O)(CC=O)[N+](=O)[O-]

conformer	shape	energy above the lowest (kJ/mol)
1	C2-C3-O4-H11 178°; C2-C3-C5-C6 179°; C3-C5-C6-O7 -9°; C2-C3-N8-O9 -114°; hydrogen bond O4-H···O7 2.02 Å	0.00
2	C2-C3-O4-H11 72°; C2-C3-C5-C6 -179°; C3-C5-C6-O7 -147°; C2-C3-N8-O9 -97°	7.45
3	C2-C3-O4-H11 65°; C2-C3-C5-C6 61°; C3-C5-C6-O7 -7°; C2-C3-N8-O9 82°	8.31
4	C2-C3-O4-H11 50°; C2-C3-C5-C6 -56°; C3-C5-C6-O7 3°; C2-C3-N8-O9 -50°	9.14
5	C2-C3-O4-H11 83°; C2-C3-C5-C6 178°; C3-C5-C6-O7 107°; C2-C3-N8-O9 -106°; hydrogen bond O4-H···O9 2.04 Å	11.43

N#C[C@](O)(CCCO)B(O)O

conformer	shape	energy above the lowest (kJ/mol)
1	C2-C3-O4-H12 -61°; C2-C3-C5-C6 58°; C3-C5-C6-C7 179°; C5-C6-C7-O8 -63°; C6-C7-O8-H19 -180°; hydrogen bond O10-H···O4 2.11 Å	0.00
2	C2-C3-O4-H12 -66°; C2-C3-C5-C6 -56°; C3-C5-C6-C7 176°; C5-C6-C7-O8 60°; C6-C7-O8-H19 177°; hydrogen bond O11-H···O4 2.09 Å	2.36

N#C[C@](O)(CCCO)C(=O)O

conformer	shape	energy above the lowest (kJ/mol)
1	C2-C3-O4-H12 -73°; C2-C3-C5-C6 53°; C3-C5-C6-C7 76°; C5-C6-C7-O8 -71°; C6-C7-O8-H19 -175°; hydrogen bond O4-H···O8 1.70 Å; hydrogen bond O11-H···O4 1.85 Å	0.00
2	C2-C3-O4-H12 105°; C2-C3-C5-C6 -177°; C3-C5-C6-C7 -179°; C5-C6-C7-O8 -63°; C6-C7-O8-H19 178°; hydrogen bond O4-H···O10 2.05 Å	7.92
3	C2-C3-O4-H12 -124°; C2-C3-C5-C6 -169°; C3-C5-C6-C7 -52°; C5-C6-C7-O8 -44°; C6-C7-O8-H19 -168°; hydrogen bond O4-H···O8 1.81 Å; hydrogen bond O11-H···O4 1.88 Å	8.61
4	C2-C3-O4-H12 109°; C2-C3-C5-C6 65°; C3-C5-C6-C7 -179°; C5-C6-C7-O8 -60°; C6-C7-O8-H19 -179°; hydrogen bond O4-H···O10 2.03 Å	8.64
5	C2-C3-O4-H12 88°; C2-C3-C5-C6 168°; C3-C5-C6-C7 73°; C5-C6-C7-O8 -65°; C6-C7-O8-H19 -61°; hydrogen bond O4-H···O10 2.09 Å	10.47

N#C[C@](O)(CCCO)C(N)=O

conformer	shape	energy above the lowest (kJ/mol)
1	C2-C3-O4-H12 -56°; C2-C3-C5-C6 80°; C3-C5-C6-C7 -54°; C5-C6-C7-O8 77°; C6-C7-O8-H19 -138°; hydrogen bond O4-H···O8 1.85 Å	0.00
2	C2-C3-O4-H12 125°; C2-C3-C5-C6 50°; C3-C5-C6-C7 54°; C5-C6-C7-O8 52°; C6-C7-O8-H19 -82°; hydrogen bond O4-H···O11 1.90 Å; hydrogen bond O8-H···O4 2.12 Å	6.15
3	C2-C3-O4-H12 174°; C2-C3-C5-C6 161°; C3-C5-C6-C7 57°; C5-C6-C7-O8 -74°; C6-C7-O8-H19 160°; hydrogen bond O4-H···O8 1.89 Å	7.11
4	C2-C3-O4-H12 129°; C2-C3-C5-C6 66°; C3-C5-C6-C7 -175°; C5-C6-C7-O8 61°; C6-C7-O8-H19 68°; hydrogen bond O4-H···O11 1.94 Å	8.59
5	C2-C3-O4-H12 101°; C2-C3-C5-C6 -175°; C3-C5-C6-C7 161°; C5-C6-C7-O8 -64°; C6-C7-O8-H19 177°; hydrogen bond O4-H···O11 1.95 Å	9.79